Reaction thermochemistry (calculated, gas phase, 298.15 K, ±0.05 eV)

reaction	type	ΔH (eV)	ΔG (eV)
COC1C(C)CC1C(=O)Nc1cc(CO)c2conc2c1 + ClCl → COC1(Cl)C(C)CC1C(=O)Nc1cc(CO)c2conc2c1 + Cl	chlorination of a saturated carbon	-1.399	-1.335
COC1C(C)CC1C(=O)Nc1cc(CO)c2conc2c1 + O[N+](=O)[O-] → COC1C(C)CC1C(=O)Nc1cc(CO)c2conc2c1[N+](=O)[O-] + O	nitration of the aromatic ring with nitric acid	-1.124	-1.028